Calculated conformers (isolated molecules, atoms numbered as in the SMILES, hydrogens last, ±0.4 kJ/mol):

CC(=O)O[C@H](CC(N)=O)C1CCC1:

conformer: shape | energy above the lowest (kJ/mol)
- 1: C1-C2-O4-C5 -179°; C2-O4-C5-C6 -75°; O4-C5-C6-C7 142°; C5-C6-C7-N8 -71°; C6-C7-N8-H20 6°; hydrogen bond N8-H···O3 2.13 Å | 0.00
- 2: C1-C2-O4-C5 -178°; C2-O4-C5-C6 -141°; O4-C5-C6-C7 -71°; C5-C6-C7-N8 66°; C6-C7-N8-H20 -172° | 5.26
- 3: C1-C2-O4-C5 -179°; C2-O4-C5-C6 -86°; O4-C5-C6-C7 -71°; C5-C6-C7-N8 60°; C6-C7-N8-H20 -19° | 5.68
- 4: C1-C2-O4-C5 -178°; C2-O4-C5-C6 -80°; O4-C5-C6-C7 174°; C5-C6-C7-N8 165°; C6-C7-N8-H20 170° | 7.96
- 5: C1-C2-O4-C5 -179°; C2-O4-C5-C6 -87°; O4-C5-C6-C7 -70°; C5-C6-C7-N8 66°; C6-C7-N8-H20 -170° | 8.93

CC(=O)O[C@H](CC(N)=O)[C@H]1CO1:

- 1: C1-C2-O4-C5 -178°; C2-O4-C5-C6 -76°; O4-C5-C6-C7 144°; C5-C6-C7-N8 -77°; C6-C7-N8-H19 10°; hydrogen bond N8-H···O3 2.19 Å | 0.00
- 2: C1-C2-O4-C5 174°; C2-O4-C5-C6 -151°; O4-C5-C6-C7 64°; C5-C6-C7-N8 -145°; C6-C7-N8-H19 11° | 6.20
- 3: C1-C2-O4-C5 -178°; C2-O4-C5-C6 -80°; O4-C5-C6-C7 173°; C5-C6-C7-N8 170°; C6-C7-N8-H19 176° | 6.88
- 4: C1-C2-O4-C5 180°; C2-O4-C5-C6 -156°; O4-C5-C6-C7 174°; C5-C6-C7-N8 157°; C6-C7-N8-H19 -14° | 7.19
- 5: C1-C2-O4-C5 178°; C2-O4-C5-C6 -169°; O4-C5-C6-C7 159°; C5-C6-C7-N8 99°; C6-C7-N8-H19 -20°; hydrogen bond N8-H···O12 2.11 Å | 7.23

CC(=O)O[C@H](CC(N)=O)[C@@H]1CO1:

- 1: C1-C2-O4-C5 -179°; C2-O4-C5-C6 -75°; O4-C5-C6-C7 143°; C5-C6-C7-N8 -76°; C6-C7-N8-H19 173°; hydrogen bond N8-H···O3 2.18 Å | 0.00
- 2: C1-C2-O4-C5 174°; C2-O4-C5-C6 -151°; O4-C5-C6-C7 66°; C5-C6-C7-N8 -155°; C6-C7-N8-H19 -173° | 6.91
- 3: C1-C2-O4-C5 178°; C2-O4-C5-C6 -151°; O4-C5-C6-C7 157°; C5-C6-C7-N8 22°; C6-C7-N8-H19 175°; hydrogen bond N8-H···O12 1.92 Å | 8.70
- 4: C1-C2-O4-C5 -178°; C2-O4-C5-C6 -70°; O4-C5-C6-C7 -42°; C5-C6-C7-N8 104°; C6-C7-N8-H19 2° | 11.13
- 5: C1-C2-O4-C5 -179°; C2-O4-C5-C6 -78°; O4-C5-C6-C7 155°; C5-C6-C7-N8 -174°; C6-C7-N8-H19 173° | 11.38

CC(=O)O[C@H](CC1CC1)B(O)O:

- 1: C1-C2-O4-C5 175°; C2-O4-C5-C6 -159°; O4-C5-C6-C7 63°; C5-C6-C7-C8 80°; O4-C5-B10-O11 123°; hydrogen bond O12-H···O3 1.89 Å | 0.00
- 2: C1-C2-O4-C5 173°; C2-O4-C5-C6 -158°; O4-C5-C6-C7 170°; C5-C6-C7-C8 -149°; O4-C5-B10-O11 115°; hydrogen bond O12-H···O3 1.90 Å | 1.11
- 3: C1-C2-O4-C5 175°; C2-O4-C5-C6 -167°; O4-C5-C6-C7 64°; C5-C6-C7-C8 151°; O4-C5-B10-O11 23° | 7.66

CC(=O)O[C@H](CC1CC1)C(F)(F)F:

- 1: C1-C2-O4-C5 176°; C2-O4-C5-C6 -104°; O4-C5-C6-C7 63°; C5-C6-C7-C8 -89°; O4-C5-C10-F11 -59° | 0.00
- 2: C1-C2-O4-C5 -177°; C2-O4-C5-C6 -131°; O4-C5-C6-C7 67°; C5-C6-C7-C8 151°; O4-C5-C10-F11 -176° | 1.28
- 3: C1-C2-O4-C5 -179°; C2-O4-C5-C6 -130°; O4-C5-C6-C7 64°; C5-C6-C7-C8 149°; O4-C5-C10-F11 -57° | 1.33
- 4: C1-C2-O4-C5 177°; C2-O4-C5-C6 -78°; O4-C5-C6-C7 -38°; C5-C6-C7-C8 90°; O4-C5-C10-F11 -58° | 5.79
- 5: C1-C2-O4-C5 -179°; C2-O4-C5-C6 -91°; O4-C5-C6-C7 177°; C5-C6-C7-C8 164°; O4-C5-C10-F11 70° | 7.21

CC(=O)O[C@H](CC1CC1)N(C)C:

- 1: C1-C2-O4-C5 -178°; C2-O4-C5-C6 -85°; O4-C5-C6-C7 176°; C5-C6-C7-C8 -151°; O4-C5-N10-C11 61° | 0.00
- 2: C1-C2-O4-C5 -178°; C2-O4-C5-C6 -130°; O4-C5-C6-C7 68°; C5-C6-C7-C8 81°; O4-C5-N10-C11 60° | 1.14
- 3: C1-C2-O4-C5 -178°; C2-O4-C5-C6 -87°; O4-C5-C6-C7 175°; C5-C6-C7-C8 95°; O4-C5-N10-C11 -69° | 5.56
- 4: C1-C2-O4-C5 -177°; C2-O4-C5-C6 -86°; O4-C5-C6-C7 173°; C5-C6-C7-C8 161°; O4-C5-N10-C11 -70° | 5.75
- 5: C1-C2-O4-C5 -180°; C2-O4-C5-C6 -108°; O4-C5-C6-C7 66°; C5-C6-C7-C8 -160°; O4-C5-N10-C11 70° | 14.61